Bond dissociation enthalpies, calculated (isolated molecules, 298.15 K, from a machine-learned potential, ±0.6 kcal/mol)

COCC(=O)Nc1cccc(C(C)(C)C)c1:

| bond | radicals formed | bond dissociation enthalpy (kcal/mol) |
| --- | --- | --- |
| C-C | COCC(=O)Nc1cccc([C](C)C)c1 + methyl radical ([CH3]) | 76.4 |
| C-O | methoxy radical (C[O]) + [CH2]C(=O)Nc1cccc(C(C)(C)C)c1 | 82.8 |
| C-O | methyl radical ([CH3]) + CC(C)(C)c1cccc(NC(=O)C[O])c1 | 83.5 |
| C-C | [CH2]OC + CC(C)(C)c1cccc(N[C]=O)c1 | 85.2 |
| C-N | COC[C]=O + CC(C)(C)c1cccc([NH])c1 | 86.2 |
| C-H | CO[CH]C(=O)Nc1cccc(C(C)(C)C)c1 + hydrogen atom ([H]) | 89.0 |
| C-H | [CH2]OCC(=O)Nc1cccc(C(C)(C)C)c1 + hydrogen atom ([H]) | 97.1 |
| C-C | COCC(=O)Nc1c[c]ccc1 + tert-butyl radical (C[C](C)C) | 98.5 |
| N-H | COCC(=O)[N]c1cccc(C(C)(C)C)c1 + hydrogen atom ([H]) | 99.3 |
| C-H | [CH2]C(C)(C)c1cccc(NC(=O)COC)c1 + hydrogen atom ([H]) | 102.5 |
| C-H | COCC(=O)Nc1[c]c(C(C)(C)C)ccc1 + hydrogen atom ([H]) | 111.8 |
| C-H | COCC(=O)Nc1cc[c]c(C(C)(C)C)c1 + hydrogen atom ([H]) | 111.9 |
| C-H | COCC(=O)Nc1c[c]cc(C(C)(C)C)c1 + hydrogen atom ([H]) | 112.2 |
| C-H | COCC(=O)Nc1[c]ccc(C(C)(C)C)c1 + hydrogen atom ([H]) | 113.5 |
| C-N | COCC([NH])=O + CC(C)(C)c1c[c]ccc1 | 114.1 |

CC(C)CC(C)CN(C)C:

| bond | radicals formed | bond dissociation enthalpy (kcal/mol) |
| --- | --- | --- |
| C-N | C[N]CC(C)CC(C)C + methyl radical ([CH3]) | 77.6 |
| C-C | C[CH]CC(C)C + [CH2]N(C)C | 79.0 |
| C-N | [CH2]C(C)CC(C)C + C[N]C | 79.5 |
| C-C | isopropyl radical (C[CH]C) + [CH2]C(C)CN(C)C | 87.0 |
| C-C | [CH2]C(C)C + C[CH]CN(C)C | 87.0 |
| C-C | CC(C)C[CH]CN(C)C + methyl radical ([CH3]) | 87.2 |
| C-C | methyl radical ([CH3]) + C[CH]CC(C)CN(C)C | 87.8 |
| C-H | CC(C)CC(C)[CH]N(C)C + hydrogen atom ([H]) | 91.9 |
| C-H | [CH2]N(C)CC(C)CC(C)C + hydrogen atom ([H]) | 92.7 |
| C-H | C[C](CC(C)C)CN(C)C + hydrogen atom ([H]) | 95.9 |
| C-H | C[C](C)CC(C)CN(C)C + hydrogen atom ([H]) | 96.4 |
| C-H | CC(C)[CH]C(C)CN(C)C + hydrogen atom ([H]) | 99.4 |
| C-H | [CH2]C(CC(C)C)CN(C)C + hydrogen atom ([H]) | 101.5 |
| C-H | [CH2]C(C)CC(C)CN(C)C + hydrogen atom ([H]) | 101.8 |

COC(=O)c1occc1Cl:

| bond | radicals formed | bond dissociation enthalpy (kcal/mol) |
| --- | --- | --- |
| C-O | methyl radical ([CH3]) + [O]C(=O)c1occc1Cl | 88.5 |
| C-O | methoxy radical (C[O]) + O=[C]c1occc1Cl | 99.0 |
| C-H | [CH2]OC(=O)c1occc1Cl + hydrogen atom ([H]) | 99.3 |
| C-Cl | COC(=O)c1[c]cco1 + chlorine atom ([Cl]) | 100.0 |
| C-C | CO[C]=O + Clc1[c]occ1 | 114.1 |
| C-H | COC(=O)c1o[c]cc1Cl + hydrogen atom ([H]) | 119.8 |
| C-H | COC(=O)c1oc[c]c1Cl + hydrogen atom ([H]) | 121.6 |

CC(=O)OCC(=O)N(C)CN(C)C:

| bond | radicals formed | bond dissociation enthalpy (kcal/mol) |
| --- | --- | --- |
| C-N | [CH2]N(C)C(=O)COC(C)=O + C[N]C | 75.1 |
| C-N | C[N]CN(C)C(=O)COC(C)=O + methyl radical ([CH3]) | 80.2 |
| C-C | [CH2]OC(C)=O + CN(C)CN(C)[C]=O | 83.3 |
| C-N | C[N]C(=O)COC(C)=O + [CH2]N(C)C | 84.2 |
| C-O | CC([O])=O + [CH2]C(=O)N(C)CN(C)C | 84.4 |
| C-N | CC(=O)OCC(=O)[N]CN(C)C + methyl radical ([CH3]) | 89.3 |
| C-H | CC(=O)OCC(=O)N(C)[CH]N(C)C + hydrogen atom ([H]) | 90.3 |
| C-N | CC(=O)OC[C]=O + C[N]CN(C)C | 92.2 |
| C-H | [CH2]N(CN(C)C)C(=O)COC(C)=O + hydrogen atom ([H]) | 93.0 |
| C-H | [CH2]N(C)CN(C)C(=O)COC(C)=O + hydrogen atom ([H]) | 93.8 |
| C-H | CC(=O)O[CH]C(=O)N(C)CN(C)C + hydrogen atom ([H]) | 94.4 |
| C-C | methyl radical ([CH3]) + CN(C)CN(C)C(=O)CO[C]=O | 96.4 |
| C-H | [CH2]C(=O)OCC(=O)N(C)CN(C)C + hydrogen atom ([H]) | 98.9 |
| C-O | acetyl radical (C[C]=O) + CN(C)CN(C)C(=O)C[O] | 100.0 |

C#CC1CNCCC(CSc2nn[nH]n2)C1:

| bond | radicals formed | bond dissociation enthalpy (kcal/mol) |
| --- | --- | --- |
| C-S | C#CC1CNCCC([CH2])C1 + [S]c1nn[nH]n1 | 73.8 |
| C-C | C#CC1C[CH]CCNC1 + [CH2]Sc1nn[nH]n1 | 81.6 |
| C-H | C#C[C]1CNCCC(CSc2nn[nH]n2)C1 + hydrogen atom ([H]) | 85.6 |
| C-H | C#CC1CN[CH]CC(CSc2nn[nH]n2)C1 + hydrogen atom ([H]) | 91.3 |
| C-H | C#CC1[CH]NCCC(CSc2nn[nH]n2)C1 + hydrogen atom ([H]) | 92.4 |
| C-H | C#CC1CNCC[C](CSc2nn[nH]n2)C1 + hydrogen atom ([H]) | 94.1 |
| N-H | C#CC1C[N]CCC(CSc2nn[nH]n2)C1 + hydrogen atom ([H]) | 94.6 |
| C-H | C#CC1CNCCC([CH]Sc2nn[nH]n2)C1 + hydrogen atom ([H]) | 96.1 |
| C-S | C#CC1CNCCC(C[S])C1 + [c]1nn[nH]n1 | 96.2 |
| C-H | C#CC1CNC[CH]C(CSc2nn[nH]n2)C1 + hydrogen atom ([H]) | 96.5 |
| N-H | C#CC1CNCCC(CSC2=N[N]N=N2)C1 + hydrogen atom ([H]) | 98.2 |
| C-H | C#CC1[CH]C(CSc2nn[nH]n2)CCNC1 + hydrogen atom ([H]) | 99.2 |
| C-C | [C]#C + [CH]1CNCCC(CSc2nn[nH]n2)C1 | 121.0 |
| C-H | [C]#CC1CNCCC(CSc2nn[nH]n2)C1 + hydrogen atom ([H]) | 132.8 |